# Calculated electron affinities of radicals (gas phase, 298.15 K, from a machine-learned potential, ±0.03 eV)

| radical | anion | electron affinity (eV) |
| --- | --- | --- |
| Cc1nc(C[NH])co1 | Cc1nc(C[NH-])co1 | 0.827 |
| [CH2]C(=O)OC1C(=O)NC(=O)C1C(C)C | [CH2-]C(=O)OC1C(=O)NC(=O)C1C(C)C | 2.366 |
| CC(=O)O[C]1C(=O)NC(=O)C1C(C)C | CC(=O)O[C-]1C(=O)NC(=O)C1C(C)C | 2.198 |
| CC(=O)OC1C(=O)[N]C(=O)C1C(C)C | CC(=O)OC1C(=O)[N-]C(=O)C1C(C)C | 4.310 |
| CC(=O)OC1[C](C(C)C)C(=O)NC1=O | CC(=O)OC1C(=O)NC(=O)[C-]1C(C)C | 2.444 |
| CN(C)C=CCC[NH] | CN(C)C=CCC[NH-] | 0.741 |